**Geometry, calculated (gas phase, Å, at the energy minimum)**

CC(=O)[C@@H]1CC[C@H]2CCCC[C@@]2(F)S1, C11H17FOS

Rotational constants (GHz): 1.223, 0.425, 0.402

31
CC(=O)[C@@H]1CC[C@H]2CCCC[C@@]2(F)S1 C11H17FOS
C -0.973 -1.779 1.141
H 3.138 -0.366 0.861
H 4.707 -0.442 0.003
H 1.618 1.566 0.676
C -3.093 -0.855 0.207
H -3.460 -0.603 1.206
C 1.198 1.689 -0.319
C 1.606 0.529 -1.222
H -0.695 1.939 -1.264
H -2.007 0.076 -1.390
H -3.966 -1.060 -0.413
S 0.762 -1.041 -0.798
H -1.286 -1.542 2.160
H -0.298 -2.633 1.200
H 4.026 1.113 0.498
H -0.566 2.763 0.272
H 1.627 2.597 -0.748
H -2.734 -2.928 0.725
C 3.783 0.114 0.130
F 0.714 -0.265 1.705
C -0.316 1.836 -0.244
O 3.709 0.160 -2.251
C 3.102 0.251 -1.207
C -0.183 -0.568 0.662
H -1.890 -2.380 -0.715
H 1.339 0.753 -2.255
C -2.198 -2.084 0.290
H -1.362 0.967 1.443
C -1.055 0.665 0.436
C -2.311 0.316 -0.367
H -2.936 1.210 -0.424

CN(C)c1c(F)c([N+](=O)[O-])c2onnc2c1F, C8H6F2N4O3

Rotational constants (GHz): 0.649, 0.454, 0.280

23
CN(C)c1c(F)c([N+](=O)[O-])c2onnc2c1F C8H6F2N4O3
O 0.390 2.068 3.040
C -0.838 1.039 -0.104
F 1.252 -1.823 0.392
C 0.994 0.024 1.792
C 0.692 -0.648 0.619
C -1.783 -0.922 -2.094
C 0.308 1.214 2.026
H 0.698 -0.199 -3.043
C 0.615 -1.101 -2.426
N -0.525 3.162 2.681
O 2.952 -1.041 2.320
C -0.585 1.708 1.092
F -1.665 1.588 -0.984
N -0.475 -1.001 -1.464
H -1.882 -0.079 -2.784
H 1.558 -1.265 -1.912
H -1.938 -1.845 -2.650
H 0.428 -1.952 -3.077
C -0.227 -0.182 -0.360
N -1.048 2.916 1.581
O 1.681 -0.319 3.933
H -2.555 -0.847 -1.333
N 1.953 -0.493 2.756

O=CCO[SiH3], C2H6O2Si

Rotational constants (GHz): 7.116, 3.181, 2.339

11
O=CCO[SiH3] C2H6O2Si
C -0.045 0.509 -1.082
O 0.471 1.334 1.092
Si -0.402 -1.365 0.865
H -1.025 -0.836 2.085
C 0.530 1.493 -0.101
H 1.031 2.371 -0.543
H -0.948 -2.709 0.603
O -0.789 -0.504 -0.489
H -0.681 1.058 -1.782
H 0.794 0.110 -1.667
H 1.063 -1.460 1.019

CC(=O)N[C@@H]1C[C@@H]2CCC[C@@H]2[C@H]1NCS(N)(=O)=O, C11H21N3O3S

Rotational constants (GHz): 0.445, 0.319, 0.211

39
CC(=O)N[C@@H]1C[C@@H]2CCC[C@@H]2[C@H]1NCS(N)(=O)=O C11H21N3O3S
N 1.143 -0.895 1.282
C -2.681 2.009 0.062
O -0.479 -2.710 -0.487
C 2.113 -1.102 2.209
C 2.245 -2.522 2.703
H 0.510 -1.643 1.045
O 0.935 -3.910 -2.154
H -0.778 0.769 2.003
H 2.042 -1.522 -0.973
H 0.651 1.685 2.485
C -0.397 2.463 0.704
C 0.079 1.337 1.628
S 0.223 -2.743 -1.742
O 2.853 -0.208 2.588
H 1.872 0.882 0.520
H -2.137 1.131 -1.885
H 1.902 -1.480 -2.741
H -1.971 3.954 0.644
H 0.297 3.301 0.754
C -1.841 2.918 0.960
C 1.362 -1.346 -1.805
H 1.384 -3.139 2.453
N 0.789 -0.039 -1.747
C 0.069 0.387 -0.550
H 0.224 0.128 -2.569
H -2.112 2.856 2.014
C -1.853 1.952 -1.223
C -0.406 1.835 -0.725
H -1.985 2.882 -1.779
N -0.879 -2.362 -2.907
H -3.694 2.376 -0.095
H -1.809 -2.284 -2.520
H -2.755 1.012 0.503
H 2.390 -2.505 3.779
H -0.806 -0.248 -0.349
H -0.834 -3.013 -3.677
H 0.296 2.337 -1.391
C 0.904 0.420 0.727
H 3.134 -2.962 2.253

CC(=O)N[C@@H]1C[C@@H]2CCC[C@H]2[C@@H]1NCS(N)(=O)=O, C11H21N3O3S

Rotational constants (GHz): 0.534, 0.328, 0.249

39
CC(=O)N[C@@H]1C[C@@H]2CCC[C@H]2[C@@H]1NCS(N)(=O)=O C11H21N3O3S
C 0.795 1.014 -1.717
O -2.273 -2.553 0.225
H 3.393 0.199 -0.861
H 1.788 2.294 2.040
H -0.494 2.133 0.860
C 1.717 1.516 -0.619
C 1.159 0.817 0.611
N -1.186 0.263 1.328
C -0.800 -1.014 1.785
H -1.128 -0.749 -1.874
H 0.403 -4.091 1.135
H 4.001 2.248 1.255
S -0.897 -2.374 0.584
O 0.097 -2.199 -0.440
H -3.116 -1.687 -2.317
H 2.084 0.654 2.604
H 3.832 1.889 -1.093
H -4.231 -0.393 -2.806
H 0.841 1.572 -2.651
N -0.435 -3.664 1.501
H -2.164 0.360 1.098
C 3.202 1.216 -0.513
H -4.422 -1.174 -1.235
C 2.083 1.292 1.721
H -1.456 -1.353 2.587
H 1.023 -0.035 -1.927
H -1.044 2.087 -1.276
H 1.324 -0.253 0.439
C -2.839 0.231 -1.341
N -1.503 0.123 -1.544
C -0.326 1.107 0.521
C 3.473 1.326 1.017
H -1.191 -4.324 1.612
H 0.228 -1.028 2.146
O -3.317 1.164 -0.707
H 4.103 0.506 1.356
C -3.695 -0.836 -1.968
H 1.564 2.595 -0.490
C -0.591 1.123 -1.047

CC(=O)N[C@@H]1C[C@@H]2CCC[C@H]2[C@H]1NCS(N)(=O)=O, C11H21N3O3S

Rotational constants (GHz): 0.494, 0.304, 0.207

39
CC(=O)N[C@@H]1C[C@@H]2CCC[C@H]2[C@H]1NCS(N)(=O)=O C11H21N3O3S
C 1.294 -0.543 0.004
H -0.690 -0.625 3.514
H -0.134 1.003 0.567
C 1.851 -0.536 -1.433
C -0.130 0.102 -0.046
S -2.323 0.499 2.461
H 2.553 -1.351 -1.599
N 2.187 0.101 0.946
H -2.227 1.251 -2.213
O 1.104 -0.723 2.735
H 3.306 0.168 3.924
H -2.730 0.428 0.158
O -3.669 0.713 2.895
C 2.881 0.818 3.164
N -1.698 -0.684 3.402
H 1.073 0.638 -3.921
H -2.224 -0.781 4.256
N -1.112 -0.874 0.431
H 2.863 0.761 0.605
H 0.104 -1.581 -2.082
H 2.271 1.568 3.663
H -1.168 1.162 -4.335
C 0.568 -0.600 -2.241
H 0.167 1.404 -1.702
H 3.682 1.313 2.618
C 0.420 -0.209 -3.700
O -1.403 1.596 2.375
C 1.983 0.001 2.276
C -0.302 0.426 -1.532
H 0.664 -1.006 -4.400
H -1.664 -0.515 -4.337
H -3.121 -1.102 0.973
H -0.711 -1.421 1.185
C -1.076 0.221 -3.793
H -2.168 -0.506 -2.039
H 1.175 -1.577 0.331
C -2.368 -0.323 0.860
H 2.365 0.410 -1.639
C -1.593 0.373 -2.332